Reaction energies, calculated (isolated molecules, 298.15 K, from a machine-learned potential, ±0.5 kcal/mol)

| reaction | type | ΔH (kcal/mol) |
| --- | --- | --- |
| NCOO + dimethyl sulfide (CSC) → NCO + dimethyl sulfoxide (CS(C)=O) | oxidation of dimethyl sulfide by the hydroperoxide | -43.8 |
| NCOO + hydrogen ([H][H]) → NCO + water (O) | reduction of the hydroperoxide with hydrogen | -74.3 |
| NCOO + chlorine (ClCl) → NC(Cl)OO + hydrogen chloride (Cl) | chlorination of a saturated carbon | -32.0 |
| NCOO → formamide (NC=O) + water (O) | loss of water from the hydroperoxide | -71.9 |
| COC(CS)OC + methane (C) → CCS + COCOC | exchange of groups with methane | 6.7 |
| COC(CS)OC + chlorine (ClCl) → COC(OC)C(S)Cl + hydrogen chloride (Cl) | chlorination of a saturated carbon | -25.9 |
| COC(CS)OC + methane (C) → COC(C)OC + methanethiol (CS) | exchange of groups with methane | 3.3 |
| COC(CS)OC + chlorine (ClCl) → COC(CS)OCCl + hydrogen chloride (Cl) | chlorination of a saturated carbon | -31.5 |